## Computed electron affinities of radicals (gas phase, 298.15 K, from a machine-learned potential, ±2 kJ/mol)

| radical | anion | electron affinity (kJ/mol) |
| --- | --- | --- |
| CO[N]C(N)c1ccc(OC(C)Oc2conn2)nc1 | CO[N-]C(N)c1ccc(OC(C)Oc2conn2)nc1 | 135 |
| CONC([NH])c1ccc(OC(C)Oc2conn2)nc1 | CONC([NH-])c1ccc(OC(C)Oc2conn2)nc1 | 182 |
| CO[N]c1ccccc1 | CO[N-]c1ccccc1 | 130 |
| CO[N]c1ncon1 | CO[N-]c1ncon1 | 184 |